Vibrations of C[S@](=O)/C(=C/CCl)C1CC1, C7H11ClOS, calculated (isolated molecules, harmonic):

Vibrational wavenumbers, cm⁻¹: 46, 65, 78, 96, 158, 170, 210, 226, 269, 323, 350, 392, 422, 457, 606, 673, 696, 726, 798, 830, 870, 910, 931, 950, 970, 975, 1015, 1063, 1092, 1096, 1123, 1133, 1146, 1208, 1218, 1227, 1285, 1324, 1335, 1416, 1458, 1472, 1476, 1493, 1514, 1699, 3046, 3102, 3146, 3148, 3154, 3156, 3159, 3161, 3176, 3237, 3250
Zero-point energy: 441.0 kJ/mol
Entropy at 298.15 K (vibrations below 60 cm^-1 counted as 60): 450.4 J/(mol K)
Rotational constants (GHz): 1.351, 0.630, 0.481